# Computed enthalpies of isomers (isolated molecules, 298.15 K)

## C17H29N2O3PS (±0.3 kcal/mol)

isomer: relative enthalpy (kcal/mol)
CC(=O)[C@@H]1CS[C@@]([C@H](N)C(C)C)(P(C)C)[C@]1(CN)Oc1ccoc1: 4.4
CC(=O)[C@@H]1CS[C@]([C@@H](N)C(C)C)(P(C)C)[C@@]1(CN)Oc1ccoc1: 2.5
CC(=O)[C@@H]1CS[C@@]([C@@H](N)C(C)C)(P(C)C)[C@@]1(CN)Oc1ccoc1: 1.7
CC(=O)[C@@H]1CS[C@@]([C@@H](N)C(C)C)(P(C)C)[C@]1(CN)Oc1ccoc1: 0.0

## C8H17NO (±0.2 kcal/mol)

CC(C)[C@@H]1C[C@@H](CN)CO1: 0.1
CC(C)[C@@H]1C[C@H](CN)CO1: 0.0

## C5H13NOS2 (±0.19 kcal/mol)

CS[C@@H](CN)C[S@](C)=O: 0.2
CS[C@@H](CN)C[S@@](C)=O: 0.0

## C9H15N3 (±0.5 kcal/mol)

CN(C)c1cccnc1N(C)C: 20.9
CC(C)c1ncc(N(C)C)cn1: 10.4
CC(C)c1cnc(N(C)C)cn1: 8.3
CC(C)c1cnc(N(C)C)nc1: 1.4
CC(C)(C)c1cnc(CN)nc1: 0.0

## C8H18BrN3 (±0.2 kcal/mol)

CCC[C@@]1(Br)CCNC[C@@H]1NN: 5.2
CCC[C@@]1(Br)CCNC[C@H]1NN: 0.0

## C10H20 (±0.2 kcal/mol)

CC[C@@H]1CC[C@@H](C)[C@@H](C)C1: 3.7
CC[C@@H]1CC[C@H](C)[C@H](C)C1: 1.8
CC[C@@H]1CC[C@H](C)[C@@H](C)C1: 1.7
CC[C@@H]1CC[C@@H](C)[C@H](C)C1: 0.0

## C14H18F3N (±0.8 kcal/mol)

CC(C)/C=C/N(C)Cc1ccc(C(F)(F)F)cc1: 24.3
CC(C)CN(C)/C=C/c1ccc(C(F)(F)F)cc1: 19.2
C/N=C(\Cc1ccc(C(F)(F)F)cc1)C(C)(C)C: 14.5
C/N=C(\CC(C)(C)C)c1ccc(C(F)(F)F)cc1: 13.3
CC(C)[C@@H]1Cc2c(cccc2C(F)(F)F)CCN1: 5.2
NC[C@H]1CC[C@H](c2ccc(C(F)(F)F)cc2)CC1: 0.0

## C10H9ClN8O3S (±0.3 kcal/mol)

O=[N+]([O-])[C@@]1(/N=N/c2nnno2)[C@@H](S)[C@@H]2c3nc[nH]c3C[C@H]2[C@@H]1Cl: 12.6
O=[N+]([O-])[C@@]1(/N=N/c2nnno2)[C@H](S)[C@@H]2c3nc[nH]c3C[C@@H]2[C@H]1Cl: 0.1
O=[N+]([O-])[C@@]1(/N=N/c2nnno2)[C@@H](S)[C@H]2c3nc[nH]c3C[C@H]2[C@@H]1Cl: 0.0